Calculated conformers (gas phase, atoms numbered as in the SMILES, hydrogens last, ±0.4 kJ/mol):

O=[N+]([O-])NC(=S)NCO

conformer: shape | ΔE (kJ/mol)
- 1: O1-N2-N4-C5 4°; N2-N4-C5-S6 176°; N4-C5-N7-C8 180°; C5-N7-C8-O9 -71°; N7-C8-O9-H14 71°; hydrogen bond N7-H···O1 1.91 Å | 0.00
- 2: O1-N2-N4-C5 0°; N2-N4-C5-S6 -179°; N4-C5-N7-C8 -180°; C5-N7-C8-O9 -165°; N7-C8-O9-H14 79°; hydrogen bond N7-H···O1 1.91 Å | 14.69
- 3: O1-N2-N4-C5 -178°; N2-N4-C5-S6 177°; N4-C5-N7-C8 180°; C5-N7-C8-O9 -179°; N7-C8-O9-H14 -180°; hydrogen bond N7-H···O3 1.92 Å | 19.80
- 4: O1-N2-N4-C5 151°; N2-N4-C5-S6 -114°; N4-C5-N7-C8 8°; C5-N7-C8-O9 -118°; N7-C8-O9-H14 69°; hydrogen bond O9-H···O3 2.10 Å | 25.40

O=[N+]([O-])NC(=S)NCl

- 1: O1-N2-N4-C5 -177°; N2-N4-C5-S6 177°; N4-C5-N7-Cl8 -180°; hydrogen bond N7-H···O3 1.87 Å | 0.00
- 2: O1-N2-N4-C5 -20°; N2-N4-C5-S6 -125°; N4-C5-N7-Cl8 26° | 16.73
- 3: O1-N2-N4-C5 27°; N2-N4-C5-S6 -12°; N4-C5-N7-Cl8 -32° | 22.84

O=[N+]([O-])NC(=S)NF

- 1: O1-N2-N4-C5 -23°; N2-N4-C5-S6 -146°; N4-C5-N7-F8 -169°; hydrogen bond N7-H···O1 1.93 Å | 0.00
- 2: O1-N2-N4-C5 -14°; N2-N4-C5-S6 -136°; N4-C5-N7-F8 34° | 10.69
- 3: O1-N2-N4-C5 180°; N2-N4-C5-S6 2°; N4-C5-N7-F8 1° | 26.66

O=[N+]([O-])NC(=S)NOC(F)(F)F

- 1: O1-N2-N4-C5 -160°; N2-N4-C5-S6 151°; N4-C5-N7-O8 166°; C5-N7-O8-C9 117°; N7-O8-C9-F10 -59°; hydrogen bond N7-H···O3 1.89 Å | 0.00
- 2: O1-N2-N4-C5 -31°; N2-N4-C5-S6 9°; N4-C5-N7-O8 31°; C5-N7-O8-C9 -128°; N7-O8-C9-F10 -59° | 14.26
- 3: O1-N2-N4-C5 162°; N2-N4-C5-S6 -124°; N4-C5-N7-O8 18°; C5-N7-O8-C9 92°; N7-O8-C9-F10 180° | 19.40
- 4: O1-N2-N4-C5 -15°; N2-N4-C5-S6 -134°; N4-C5-N7-O8 32°; C5-N7-O8-C9 -158°; N7-O8-C9-F10 60° | 19.74

O=[N+]([O-])NC(=S)NOc1ccccc1

- 1: O1-N2-N4-C5 -24°; N2-N4-C5-S6 -153°; N4-C5-N7-O8 -168°; C5-N7-O8-C9 -99°; N7-O8-C9-C10 -176°; hydrogen bond N7-H···O1 1.91 Å | 0.00
- 2: O1-N2-N4-C5 165°; N2-N4-C5-S6 -132°; N4-C5-N7-O8 29°; C5-N7-O8-C9 -143°; N7-O8-C9-C10 -172° | 13.08
- 3: O1-N2-N4-C5 145°; N2-N4-C5-S6 9°; N4-C5-N7-O8 27°; C5-N7-O8-C9 -117°; N7-O8-C9-C10 -173° | 14.21

O=[N+]([O-])NC(=S)Nc1ccc([N+](=O)[O-])cc1

- 1: O1-N2-N4-C5 -2°; N2-N4-C5-S6 180°; N4-C5-N7-C8 180°; C5-N7-C8-C9 -171°; C10-C11-N12-O13 0°; hydrogen bond N7-H···O1 1.80 Å | 0.00
- 2: O1-N2-N4-C5 -161°; N2-N4-C5-S6 124°; N4-C5-N7-C8 -13°; C5-N7-C8-C9 -33°; C10-C11-N12-O13 1° | 18.91